## Calculated electron affinities of radicals (gas phase, 298.15 K, from a machine-learned potential, ±0.5 kcal/mol)

radical: anion | electron affinity (kcal/mol)
FC(F)(F)CCCCC[S]: FC(F)(F)CCCCC[S-] | 52.0